Conformers of FC(F)(F)[C@@H]1CO[C@H](Cc2ccccc2)C1 (calculated, isolated molecules, atoms numbered as in the SMILES, hydrogens last, ±0.1 kcal/mol):

conformer	shape	ΔE (kcal/mol)
1	F1-C2-C5-C6 -64°; O7-C8-C9-C10 179°; C8-C9-C10-C11 102°	0.00
2	F1-C2-C5-C6 59°; O7-C8-C9-C10 -62°; C8-C9-C10-C11 77°	0.53
3	F1-C2-C5-C6 176°; O7-C8-C9-C10 71°; C8-C9-C10-C11 101°	0.56